Conformers (calculated, gas phase, atoms numbered as in the SMILES, hydrogens last, from a machine-learned potential, ±0.1 kcal/mol):

C[Si](C)(C)[C@@]1(C(=O)OCCl)CSCN[C@H]1/N=C/c1c[nH]nc1CO

conformer	shape	relative energy (kcal/mol)
1	C1-Si2-C5-C6 -39°; Si2-C5-C6-O7 -97°; C5-C6-O8-C9 177°; C6-O8-C9-Cl10 87°; N14-C15-N16-C17 -68°; Si2 on C5 equatorial; C6 on C5 axial; N16 on C15 axial	0.00
2	C1-Si2-C5-C6 -79°; Si2-C5-C6-O7 77°; C5-C6-O8-C9 180°; C6-O8-C9-Cl10 89°; N14-C15-N16-C17 -121°; Si2 on C5 axial; C6 on C5 equatorial; N16 on C15 equatorial; hydrogen bond O24-H···N16 1.94 Å	1.57
3	C1-Si2-C5-C6 -39°; Si2-C5-C6-O7 85°; C5-C6-O8-C9 172°; C6-O8-C9-Cl10 -85°; N14-C15-N16-C17 -91°; Si2 on C5 equatorial; C6 on C5 axial; N16 on C15 axial	1.79
4	C1-Si2-C5-C6 -141°; Si2-C5-C6-O7 86°; C5-C6-O8-C9 176°; C6-O8-C9-Cl10 176°; N14-C15-N16-C17 -35°; Si2 on C5 equatorial; C6 on C5 axial; N16 on C15 axial; hydrogen bond O24-H···N21 2.10 Å	2.53
5	C1-Si2-C5-C6 -158°; Si2-C5-C6-O7 91°; C5-C6-O8-C9 175°; C6-O8-C9-Cl10 -87°; N14-C15-N16-C17 -111°; Si2 on C5 equatorial; C6 on C5 axial; N16 on C15 axial	2.69

C[Si](C)(C)[C@@]1(C(=O)OCCl)CSCN[C@H]1/N=C\c1c[nH]nc1CO

conformer	shape	relative energy (kcal/mol)
1	C1-Si2-C5-C6 -151°; Si2-C5-C6-O7 91°; C5-C6-O8-C9 -174°; C6-O8-C9-Cl10 88°; N14-C15-N16-C17 -85°; Si2 on C5 equatorial; C6 on C5 axial; N16 on C15 axial	0.00
2	C1-Si2-C5-C6 -35°; Si2-C5-C6-O7 84°; C5-C6-O8-C9 172°; C6-O8-C9-Cl10 -86°; N14-C15-N16-C17 -86°; Si2 on C5 equatorial; C6 on C5 axial; N16 on C15 axial	0.07
3	C1-Si2-C5-C6 -154°; Si2-C5-C6-O7 84°; C5-C6-O8-C9 172°; C6-O8-C9-Cl10 -86°; N14-C15-N16-C17 -86°; Si2 on C5 equatorial; C6 on C5 axial; N16 on C15 axial; hydrogen bond O24-H···N21 2.09 Å	0.53
4	C1-Si2-C5-C6 34°; Si2-C5-C6-O7 63°; C5-C6-O8-C9 -177°; C6-O8-C9-Cl10 85°; N14-C15-N16-C17 -97°; Si2 on C5 axial; C6 on C5 equatorial; N16 on C15 equatorial	2.02
5	C1-Si2-C5-C6 46°; Si2-C5-C6-O7 -105°; C5-C6-O8-C9 179°; C6-O8-C9-Cl10 173°; N14-C15-N16-C17 -83°; Si2 on C5 equatorial; C6 on C5 axial; N16 on C15 axial; hydrogen bond N14-H···O7 2.27 Å; hydrogen bond O24-H···N21 2.09 Å	2.42

C[Si](C)(C)[C@@]1(C(=O)c2onnc2C=O)CCN[C@@H](OC(F)(F)F)C1

conformer	shape	relative energy (kcal/mol)
1	C1-Si2-C5-C6 82°; Si2-C5-C6-O7 79°; C5-C6-C8-O9 56°; N11-C12-C13-O14 -175°; N17-C18-O19-C20 -78°	0.00
2	C1-Si2-C5-C6 -87°; Si2-C5-C6-O7 -88°; C5-C6-C8-O9 -49°; N11-C12-C13-O14 0°; N17-C18-O19-C20 -90°	0.14
3	C1-Si2-C5-C6 66°; Si2-C5-C6-O7 -92°; C5-C6-C8-O9 3°; N11-C12-C13-O14 -1°; N17-C18-O19-C20 -99°; Si2 on C5 equatorial; C6 on C5 axial; O19 on C18 equatorial	3.02
4	C1-Si2-C5-C6 -82°; Si2-C5-C6-O7 -95°; C5-C6-C8-O9 -7°; N11-C12-C13-O14 -3°; N17-C18-O19-C20 -102°; Si2 on C5 equatorial; C6 on C5 axial; O19 on C18 equatorial	3.38

C[Si](C)(C)[C@@]1(C(=O)c2onnc2C=O)CCN[C@H](OC(F)(F)F)C1

conformer	shape	relative energy (kcal/mol)
1	C1-Si2-C5-C6 -47°; Si2-C5-C6-O7 88°; C5-C6-C8-O9 27°; N11-C12-C13-O14 5°; N17-C18-O19-C20 129°	0.00
2	C1-Si2-C5-C6 49°; Si2-C5-C6-O7 81°; C5-C6-C8-O9 33°; N11-C12-C13-O14 3°; N17-C18-O19-C20 144°	1.28
3	C1-Si2-C5-C6 -50°; Si2-C5-C6-O7 -76°; C5-C6-C8-O9 -38°; N11-C12-C13-O14 -2°; N17-C18-O19-C20 97°	2.21
4	C1-Si2-C5-C6 157°; Si2-C5-C6-O7 85°; C5-C6-C8-O9 19°; N11-C12-C13-O14 4°; N17-C18-O19-C20 102°; Si2 on C5 axial; C6 on C5 equatorial; O19 on C18 equatorial	2.60
5	C1-Si2-C5-C6 87°; Si2-C5-C6-O7 89°; C5-C6-C8-O9 63°; N11-C12-C13-O14 -170°; N17-C18-O19-C20 96°; hydrogen bond N17-H···O14 2.09 Å	3.09

C[Si](C)(C)[C@@]1(C(F)F)C[C@H](N)c2nccnc2[C@H]1F

conformer	shape	relative energy (kcal/mol)
1	C1-Si2-C5-C6 -39°; Si2-C5-C6-F7 68°; C9-C10-N11-H33 58°	0.00
2	C1-Si2-C5-C6 -157°; Si2-C5-C6-F7 -49°; C9-C10-N11-H33 -80°	0.69
3	C1-Si2-C5-C6 -168°; Si2-C5-C6-F7 -173°; C9-C10-N11-H33 -176°	1.64
4	C1-Si2-C5-C6 160°; Si2-C5-C6-F7 54°; C9-C10-N11-H33 168°	2.33
5	C1-Si2-C5-C6 44°; Si2-C5-C6-F7 -65°; C9-C10-N11-H33 -176°	2.74

C[Si](C)(C)[C@@]1(C(N)=O)O[C@@]2(O)[C@H](C(=O)Nc3cncnn3)CN[C@@H]21

conformer	shape	relative energy (kcal/mol)
1	C1-Si2-C5-C6 -170°; Si2-C5-C6-N7 100°; C5-C6-N7-H34 172°; O9-C10-O11-H36 135°; C10-C12-C13-O14 -49°; hydrogen bond O11-H···O14 1.79 Å	0.00
2	C1-Si2-C5-C6 -163°; Si2-C5-C6-N7 103°; C5-C6-N7-H34 172°; O9-C10-O11-H36 132°; C10-C12-C13-O14 -45°; hydrogen bond O11-H···O14 1.78 Å	0.00
3	C1-Si2-C5-C6 -170°; Si2-C5-C6-N7 111°; C5-C6-N7-H34 -18°; O9-C10-O11-H36 -25°; C10-C12-C13-O14 155°; hydrogen bond N15-H···O11 1.88 Å	0.95
4	C1-Si2-C5-C6 -171°; Si2-C5-C6-N7 -60°; C5-C6-N7-H34 -13°; O9-C10-O11-H36 -23°; C10-C12-C13-O14 -140°; hydrogen bond O11-H···O8 1.85 Å	2.61
5	C1-Si2-C5-C6 -164°; Si2-C5-C6-N7 118°; C5-C6-N7-H34 -15°; O9-C10-O11-H36 -48°; C10-C12-C13-O14 -132°	3.85